Relaxed molecules: calculated positions (Å); atoms in the order of the SMILES, hydrogens last

17
C5H10ClN
N -2.186 0.456 1.095
C -0.774 0.614 1.425
C 0.168 -0.232 0.609
C 1.572 0.236 0.346
C 0.549 0.234 -0.762
C 0.693 -0.764 -1.860
Cl -0.908 -1.200 -2.546
H -2.483 -0.489 1.305
H -2.316 0.571 0.097
H -0.649 0.396 2.486
H -0.508 1.665 1.290
H 0.034 -1.304 0.712
H 2.359 -0.503 0.305
H 1.868 1.193 0.749
H 0.162 1.198 -1.066
H 1.135 -1.688 -1.496
H 1.283 -0.385 -2.690

Bonds of each atom but hydrogen, with their lengths:
N1: C2 1.459, H8 1.013, H9 1.013
C2: N1 1.459, C3 1.506, H10 1.090, H11 1.093
C3: C2 1.506, C4 1.503, C5 1.497, H12 1.085
C4: C3 1.503, C5 1.508, H13 1.080, H14 1.080
C5: C3 1.497, C4 1.508, C6 1.491, H15 1.082
C6: C5 1.491, Cl7 1.796, H16 1.087, H17 1.087
Cl7: C6 1.796

SMILES: NC[C@@H]1C[C@H]1CCl


16
C4H7BrO4
C -1.394 -1.532 -0.316
O -0.765 -0.415 -0.929
C 0.404 0.013 -0.288
O 1.346 -0.998 -0.192
C 0.911 1.138 -1.172
Br 2.410 2.045 -0.355
C 0.074 0.497 1.135
O 0.505 -0.038 2.124
O -0.763 1.534 1.142
H -2.246 -1.776 -0.940
H -0.716 -2.382 -0.267
H -1.746 -1.285 0.690
H 1.496 -1.166 0.748
H 1.256 0.713 -2.107
H 0.136 1.876 -1.336
H -0.908 1.775 2.066

Bonds of each atom but hydrogen, with their lengths:
C1: O2 1.421, H10 1.084, H11 1.088, H12 1.094
O2: C1 1.421, C3 1.400
C3: O2 1.400, O4 1.385, C5 1.518, C7 1.539
O4: C3 1.385, H13 0.967
C5: C3 1.518, Br6 1.933, H14 1.083, H15 1.083
Br6: C5 1.933
C7: C3 1.539, O8 1.204, O9 1.333
O8: C7 1.204
O9: C7 1.333, H16 0.966

Double bond: C7=O8

SMILES: CO[C@@](O)(CBr)C(=O)O